## Conformers of C[C@@H]1OCC[C@@]23CCN[C@@]2(C(F)F)S[C@H](NN)[C@H]13, calculated (gas phase, atoms numbered as in the SMILES, hydrogens last, ±0.4 kJ/mol)

conformer: shape, energy above the lowest (kJ/mol)
1: N9-C10-C11-F12 9°; S14-C15-N16-N17 52°; C15-N16-N17-H35 84°, 0.0
2: N9-C10-C11-F12 100°; S14-C15-N16-N17 65°; C15-N16-N17-H35 -83°, 0.8
3: N9-C10-C11-F12 -147°; S14-C15-N16-N17 62°; C15-N16-N17-H35 -83°, 3.4
4: N9-C10-C11-F12 97°; S14-C15-N16-N17 156°; C15-N16-N17-H35 -86°, 3.9
5: N9-C10-C11-F12 98°; S14-C15-N16-N17 147°; C15-N16-N17-H35 82°, 7.5